Computed geometry (isolated molecules, Å, at the energy minimum):

29
C10H18O
H -0.8900 -1.9696 1.6921
O -4.2463 1.3354 -0.5667
C 3.1562 0.6482 -0.7166
H 1.7041 -3.5034 -0.8915
H 0.8315 1.7879 -0.0639
C -3.1771 0.5458 -0.0634
H 1.6549 -1.3555 -2.0195
C -0.6048 0.1092 1.5201
H -0.7987 -0.7655 -0.3962
H -3.2939 -0.4340 -0.5258
C 1.7893 -2.5825 -0.3324
C -0.7366 -1.0274 2.2021
C 1.7660 -1.3964 -0.9383
H 1.8953 -2.6580 0.7421
C -0.6517 0.2334 0.0262
H -3.2698 0.4111 1.0168
H 0.5726 0.9583 -1.5876
C 0.6661 0.8007 -0.5082
H -0.4477 1.0383 2.0640
C -1.8182 1.1233 -0.4130
H -4.2035 2.1946 -0.1439
H 3.1068 0.8421 -1.7897
C 1.8946 -0.0735 -0.2455
H -0.6950 -1.0448 3.2819
H 3.2667 1.6059 -0.2074
H 1.9717 -0.2583 0.8288
H -1.7746 1.2749 -1.4933
H 4.0450 0.0497 -0.5236
H -1.7130 2.1101 0.0525

Structure: C=C[C@@H](CCO)C[C@H](C)C=C